A molecule relaxed and distorted, calculated positions (Å). Atoms in the order of the SMILES, hydrogens last

C=C/C=C/C=C\C=C/[N+](=O)[O-]:

Relaxed:
atom  x (Å)   y (Å)   z (Å)
C1    4.026   1.033   2.079
C2    2.719   0.836   1.855
C3    2.195   0.346   0.599
C4    0.880   0.161   0.357
C5    0.391   -0.321  -0.911
C6    -0.898  -0.527  -1.276
C7    -2.016  -0.282  -0.398
C8    -3.334  -0.432  -0.610
N9    -3.948  -0.897  -1.834
O10   -5.174  -0.942  -1.824
O11   -3.249  -1.210  -2.789
H12   4.760   0.827   1.312
H13   4.384   1.404   3.027
H14   2.000   1.050   2.636
H15   2.913   0.122   -0.184
H16   0.176   0.389   1.148
H17   1.154   -0.538  -1.650
H18   -1.108  -0.891  -2.268
H19   -1.790  0.082   0.596
H20   -4.080  -0.212  0.134

4.4 kcal/mol higher:
atom  x (Å)   y (Å)   z (Å)
C1    4.031   1.036   2.085
C2    2.727   0.827   1.895
C3    2.206   0.354   0.571
C4    0.885   0.152   0.350
C5    0.388   -0.319  -0.923
C6    -0.917  -0.535  -1.292
C7    -2.005  -0.287  -0.386
C8    -3.334  -0.422  -0.615
N9    -3.922  -0.900  -1.824
O10   -5.152  -0.936  -1.793
O11   -3.225  -1.205  -2.785
H12   4.760   0.830   1.304
H13   4.418   1.410   3.016
H14   1.989   1.032   2.655
H15   2.915   0.110   -0.188
H16   0.197   0.385   1.135
H17   1.159   -0.548  -1.658
H18   -1.106  -0.889  -2.247
H19   -1.802  0.030   0.573
H20   -4.087  -0.173  0.130